# Calculated heats of reaction (isolated molecules, 298.15 K, ±0.03 eV)

reaction                                                       type                                             ΔH (eV)  ΔG (eV)
CCc1ccccc1CO = CCc1ccccc1C=O + [H][H]                          loss of hydrogen from the alcohol                0.624    0.264
CCc1ccccc1CO + O[N+](=O)[O-] = CCc1cc([N+](=O)[O-])ccc1CO + O  nitration of the aromatic ring with nitric acid  -1.333   -1.274
CCc1ccccc1CO + C = CC + Cc1ccccc1CO                            exchange of groups with methane                  0.094    0.050
CCc1ccccc1CO + ClCl = CCc1cc(Cl)ccc1CO + Cl                    chlorination of the aromatic ring                -1.284   -1.262
CCc1ccccc1CO + O[N+](=O)[O-] = CCc1c(CO)cccc1[N+](=O)[O-] + O  nitration of the aromatic ring with nitric acid  -1.177   -1.106
CCc1ccccc1CO + ClCl = CC(Cl)c1ccccc1CO + Cl                    chlorination of a saturated carbon               -1.312   -1.275
CCc1ccccc1CO + ClCl = CCc1ccc(Cl)cc1CO + Cl                    chlorination of the aromatic ring                -1.275   -1.255
CCc1ccccc1CO + ClCl = CCc1ccccc1C(O)Cl + Cl                    chlorination of a saturated carbon               -1.418   -1.381
CCc1ccccc1F + O[N+](=O)[O-] = CCc1cc([N+](=O)[O-])ccc1F + O    nitration of the aromatic ring with nitric acid  -1.320   -1.260
CCc1ccccc1F + ClCl = CCc1cccc(Cl)c1F + Cl                      chlorination of the aromatic ring                -1.166   -1.145
CCc1ccccc1F + ClCl = CCc1c(F)cccc1Cl + Cl                      chlorination of the aromatic ring                -1.263   -1.236
CCc1ccccc1F + C = CC + Cc1ccccc1F                              exchange of groups with methane                  0.105    0.060
CCc1ccccc1F + O[N+](=O)[O-] = CCc1cccc([N+](=O)[O-])c1F + O    nitration of the aromatic ring with nitric acid  -1.025   -0.968
CCc1ccccc1F + ClCl = Fc1ccccc1CCCl + Cl                        chlorination of a saturated carbon               -1.239   -1.220
CCc1ccccc1F + ClCl = CC(Cl)c1ccccc1F + Cl                      chlorination of a saturated carbon               -1.256   -1.221
CCc1ccccc1OC + O[N+](=O)[O-] = CCc1c(OC)cccc1[N+](=O)[O-] + O  nitration of the aromatic ring with nitric acid  -1.219   -1.147
CCc1ccccc1OC + O[N+](=O)[O-] = CCc1cc([N+](=O)[O-])ccc1OC + O  nitration of the aromatic ring with nitric acid  -1.393   -1.334
CCc1ccccc1OC + ClCl = COc1ccccc1CCCl + Cl                      chlorination of a saturated carbon               -1.274   -1.257
CCc1ccccc1OC + C = CC + COc1ccccc1C                            exchange of groups with methane                  0.101    0.058
CCc1ccccc1OC + ClCl = CCc1cc(Cl)ccc1OC + Cl                    chlorination of the aromatic ring                -1.273   -1.255
CCc1ccccc1OC + ClCl = CCc1ccccc1OCCl + Cl                      chlorination of a saturated carbon               -1.309   -1.280
CCc1ccccc1OC + ClCl = CCc1cccc(Cl)c1OC + Cl                    chlorination of the aromatic ring                -1.135   -1.123